**Computed reaction enthalpies from bond strengths (gas phase, 298.15 K, bond dissociation enthalpies in kcal/mol, ±0.5 kcal/mol)**

CC(=O)c1cc(C(N)=O)ccn1 + Br → CC(=O)c1cc(Br)ccn1 + NC=O: ΔH 11.9 kcal/mol
  broken: C-C in CC(=O)c1cc(C(N)=O)ccn1 99.3, Br-H in Br 87.2
  formed: C-Br in CC(=O)c1cc(Br)ccn1 80.8, C-H in NC=O 93.8

COP(OC)OCS + ClCl → Cl + COP(OCS)OCCl: ΔH -29.4 kcal/mol
  broken: H-C in COP(OC)OCS 98.4, Cl-Cl in ClCl 57.8
  formed: H-Cl in Cl 103.0, C-Cl in COP(OCS)OCCl 82.6

C=C(C)C=CCC(C)C + F → CC(C)CF + C=CC(=C)C: ΔH 13.5 kcal/mol
  broken: C-C in C=C(C)C=CCC(C)C 101.6, F-H in F 136.3
  formed: C-F in CC(C)CF 113.2, C-H in C=CC(=C)C 111.2